# Reaction enthalpies from bond strengths (computed, gas phase, 298.15 K, bond dissociation enthalpies in kcal/mol, from a machine-learned potential, ±0.5 kcal/mol)

C=Cc1ccc2cc(C(C)C)oc2c1 + ClCl (chlorine) -> CCl (chloromethane) + C=Cc1ccc2cc(C(C)Cl)oc2c1; broken C-C in C=Cc1ccc2cc(C(C)C)oc2c1 73.3, Cl-Cl in ClCl (chlorine) 57.8; formed C-Cl in CCl (chloromethane) 83.6, C-Cl in C=Cc1ccc2cc(C(C)Cl)oc2c1 67.0; ΔH 131.1 - 150.6 = -19.5 kcal/mol

C[Si](C)(CNC(=O)Nc1conn1)n1cnnn1 + ClCl (chlorine) -> C[Si](C)(C(Cl)NC(=O)Nc1conn1)n1cnnn1 + Cl (hydrogen chloride); broken C-H in C[Si](C)(CNC(=O)Nc1conn1)n1cnnn1 89.2, Cl-Cl in ClCl (chlorine) 57.8; formed C-Cl in C[Si](C)(C(Cl)NC(=O)Nc1conn1)n1cnnn1 74.7, H-Cl in Cl (hydrogen chloride) 103.0; ΔH 147.0 - 177.7 = -30.7 kcal/mol

C=COCCC(C)=O + OO (hydrogen peroxide) -> C=COCCO + CC(=O)O (acetic acid); broken C-C in C=COCCC(C)=O 84.3, O-O in OO (hydrogen peroxide) 50.1; formed C-O in C=COCCO 95.9, C-O in CC(=O)O (acetic acid) 109.3; ΔH 134.4 - 205.2 = -70.8 kcal/mol

O=[N+]([O-])c1cnon1 + O (water) -> O=[N+]([O-])c1nonc1O + [H][H] (hydrogen); broken C-H in O=[N+]([O-])c1cnon1 122.2, O-H in O (water) 118.6; formed C-O in O=[N+]([O-])c1nonc1O 121.6, H-H in [H][H] (hydrogen) 104.1; ΔH 240.8 - 225.7 = 15.1 kcal/mol

SCC=CC1CCC1 + [H][H] (hydrogen) -> C=CC1CCC1 (vinylcyclobutane) + CS (methanethiol); broken C-C in SCC=CC1CCC1 95.5, H-H in [H][H] (hydrogen) 104.1; formed C-H in C=CC1CCC1 (vinylcyclobutane) 111.1, C-H in CS (methanethiol) 94.8; ΔH 199.6 - 205.9 = -6.3 kcal/mol

N#Cc1cncc(Cc2ccccc2)c1 + ClCl (chlorine) -> Cl (hydrogen chloride) + N#Cc1cncc(C(Cl)c2ccccc2)c1; broken H-C in N#Cc1cncc(Cc2ccccc2)c1 83.3, Cl-Cl in ClCl (chlorine) 57.8; formed H-Cl in Cl (hydrogen chloride) 103.0, C-Cl in N#Cc1cncc(C(Cl)c2ccccc2)c1 65.0; ΔH 141.1 - 168.0 = -26.9 kcal/mol

C=CCC(O)C(C)=O + O (water) -> C=CCO (allyl alcohol) + CC(=O)CO; broken C-C in C=CCC(O)C(C)=O 57.9, O-H in O (water) 118.6; formed C-O in C=CCO (allyl alcohol) 79.2, C-H in CC(=O)CO 80.9; ΔH 176.5 - 160.1 = 16.4 kcal/mol